**Geometry and vibrations of CC(C)(C)[N@@]1[C@@H]2CCN[C@H](C#N)C[C@@H]21, C11H19N3, computed (isolated molecules, Å, at the energy minimum)**

Frequencies (harmonic, cm-1): 3, 77, 95, 104, 152, 210, 215, 229, 256, 265, 271, 293, 323, 332, 355, 367, 382, 453, 475, 494, 510, 550, 559, 618, 736, 767, 796, 847, 866, 883, 932, 938, 942, 955, 960, 996, 1022, 1044, 1051, 1072, 1079, 1092, 1124, 1142, 1154, 1180, 1225, 1230, 1255, 1271, 1280, 1283, 1295, 1311, 1347, 1363, 1376, 1398, 1400, 1405, 1416, 1426, 1480, 1482, 1483, 1492, 1492, 1494, 1501, 1504, 1514, 1517, 1523, 2295, 2944, 2949, 3031, 3034, 3041, 3047, 3059, 3090, 3106, 3106, 3107, 3114, 3115, 3120, 3123, 3128, 3131, 3137, 3534
Zero-point energy: 766.4 kJ/mol
Entropy at 298.15 K (vibrations below 60 cm^-1 counted as 60): 489.9 J/(mol K)
Rotational constants (GHz): 1.340, 0.386, 0.329

33
C11H19N3
N -2.3299 0.0470 2.2717
C -0.6024 -1.4876 1.3588
N -4.0668 2.8983 1.8027
H 0.1152 -0.0851 -3.3558
H -2.1849 0.4181 -0.2719
C 2.6484 0.3385 -1.0624
H 1.7883 0.4278 -3.6414
H -1.1598 1.8334 2.2035
H -1.6239 -1.6163 3.2428
C -0.0956 0.7332 0.0911
N 0.2242 -0.3853 -0.7809
C -1.9696 1.3244 1.6576
C 0.3619 -0.5654 0.6551
C -1.5379 1.1600 0.1925
C -3.1462 2.2021 1.7358
H 1.3678 -0.5563 1.0617
H -1.4019 -1.7722 0.6761
C 1.4126 -0.3404 -1.6541
H 2.4672 1.3852 -0.8202
H 3.0096 -0.1714 -0.1699
H 0.7067 1.4321 -2.6699
H -0.0786 -2.3997 1.6513
H 0.6244 1.5429 0.1472
C -1.2134 -0.8411 2.5972
H -1.6794 2.1054 -0.3324
H 2.0098 -2.3341 -1.0736
C 0.9802 0.4038 -2.9106
H 0.8779 -2.2786 -2.4296
H -2.8527 0.2344 3.1168
C 1.7420 -1.7911 -1.9812
H 2.5811 -1.8492 -2.6743
H -0.4255 -0.3234 3.1651
H 3.4510 0.3105 -1.7988